## Conformers (computed, gas phase, atoms numbered as in the SMILES, hydrogens last, ±0.004 eV)

### C[S@@](=O)[C@H](O)[C@H](O)CC=O

conformer: shape | ΔE (eV)
1: C1-S2-C4-O5 -142°; S2-C4-O5-H15 31°; S2-C4-C6-O7 -62°; C4-C6-O7-H17 175°; C4-C6-C8-C9 179°; hydrogen bond O5-H···O3 1.94 Å; hydrogen bond O7-H···O10 2.10 Å | 0.000
2: C1-S2-C4-O5 -43°; S2-C4-O5-H15 -87°; S2-C4-C6-O7 76°; C4-C6-O7-H17 -60°; C4-C6-C8-C9 -60°; hydrogen bond O5-H···O7 2.06 Å; hydrogen bond O7-H···O3 1.93 Å | 0.007
3: C1-S2-C4-O5 -78°; S2-C4-O5-H15 -27°; S2-C4-C6-O7 -67°; C4-C6-O7-H17 -70°; C4-C6-C8-C9 67°; hydrogen bond O5-H···O3 1.87 Å; hydrogen bond O7-H···O10 2.08 Å | 0.024
4: C1-S2-C4-O5 52°; S2-C4-O5-H15 -98°; S2-C4-C6-O7 -70°; C4-C6-O7-H17 60°; C4-C6-C8-C9 -82°; hydrogen bond O5-H···O10 1.88 Å; hydrogen bond O7-H···O3 1.86 Å | 0.069
5: C1-S2-C4-O5 50°; S2-C4-O5-H15 154°; S2-C4-C6-O7 -74°; C4-C6-O7-H17 61°; C4-C6-C8-C9 53°; hydrogen bond O5-H···O10 2.04 Å; hydrogen bond O7-H···O3 1.92 Å | 0.081

### CC[C@@H](O)/C=C/C(=O)[SiH3]

1: C1-C2-C3-O4 62°; C2-C3-O4-H16 -178°; C2-C3-C5-C6 118°; C5-C6-C7-O8 180° | 0.000
2: C1-C2-C3-O4 174°; C2-C3-O4-H16 180°; C2-C3-C5-C6 118°; C5-C6-C7-O8 -180° | 0.001
3: C1-C2-C3-O4 -62°; C2-C3-O4-H16 -178°; C2-C3-C5-C6 114°; C5-C6-C7-O8 -180° | 0.028
4: C1-C2-C3-O4 59°; C2-C3-O4-H16 65°; C2-C3-C5-C6 2°; C5-C6-C7-O8 179° | 0.053
5: C1-C2-C3-O4 173°; C2-C3-O4-H16 49°; C2-C3-C5-C6 113°; C5-C6-C7-O8 179° | 0.064

### COC(=O)c1nccc(C(N)=O)n1

1: C1-O2-C3-O4 0°; O2-C3-C5-N6 -1°; C8-C9-C10-N11 -180°; C9-C10-N11-H19 -1° | 0.000
2: C1-O2-C3-O4 0°; O2-C3-C5-N6 180°; C8-C9-C10-N11 179°; C9-C10-N11-H19 1° | 0.026

### NC(=O)/C=C/C(=O)OCC(=O)O

1: H13-N1-C2-O3 0°; N1-C2-C4-C5 178°; C4-C5-C6-O7 -3°; C5-C6-O8-C9 -177°; C6-O8-C9-C10 74° | 0.000
2: H13-N1-C2-O3 0°; N1-C2-C4-C5 180°; C4-C5-C6-O7 0°; C5-C6-O8-C9 -180°; C6-O8-C9-C10 69° | 0.034
3: H13-N1-C2-O3 175°; N1-C2-C4-C5 178°; C4-C5-C6-O7 173°; C5-C6-O8-C9 176°; C6-O8-C9-C10 -74° | 0.036
4: H13-N1-C2-O3 161°; N1-C2-C4-C5 -30°; C4-C5-C6-O7 -3°; C5-C6-O8-C9 176°; C6-O8-C9-C10 -75° | 0.065
5: H13-N1-C2-O3 1°; N1-C2-C4-C5 179°; C4-C5-C6-O7 177°; C5-C6-O8-C9 179°; C6-O8-C9-C10 -70° | 0.071

### CC(=O)Nc1csc(C)n1

1: C1-C2-N4-C5 -179°; C2-N4-C5-C6 -1° | 0.000
2: C1-C2-N4-C5 1°; C2-N4-C5-C6 0° | 0.187
3: C1-C2-N4-C5 -1°; C2-N4-C5-C6 -178° | 0.231

### CSC(=N)Cc1ccncc1

1: C1-S2-C3-N4 -1°; S2-C3-C5-C6 177°; C3-C5-C6-C7 89° | 0.000
2: C1-S2-C3-N4 -2°; S2-C3-C5-C6 -85°; C3-C5-C6-C7 -67° | 0.016
3: C1-S2-C3-N4 172°; S2-C3-C5-C6 -70°; C3-C5-C6-C7 146° | 0.111
4: C1-S2-C3-N4 171°; S2-C3-C5-C6 -71°; C3-C5-C6-C7 142° | 0.111